Computed conformers (gas phase, atoms numbered as in the SMILES, hydrogens last, ±0.4 kJ/mol):

**c1cnc(SC[C@@H]2Cc3ncc4nccnc4c32)cn1**

conformer: shape, ΔE (kJ/mol)
- 1: N3-C4-S5-C6 -14°; C4-S5-C6-C7 -87°; S5-C6-C7-C8 173°, 0.0
- 2: N3-C4-S5-C6 -3°; C4-S5-C6-C7 -78°; S5-C6-C7-C8 -69°, 6.2
- 3: N3-C4-S5-C6 45°; C4-S5-C6-C7 77°; S5-C6-C7-C8 41°, 6.5
- 4: N3-C4-S5-C6 3°; C4-S5-C6-C7 99°; S5-C6-C7-C8 -74°, 8.4

**CC(F)(F)c1cncc(/C(=N/OCO)OC(F)(F)F)c1Cl**

- 1: C1-C2-C5-C6 109°; C8-C9-C10-N11 59°; C10-N11-O12-C13 172°; N11-O12-C13-O14 -75°; O12-C13-O14-H29 -67°, 0.0
- 2: C1-C2-C5-C6 106°; C8-C9-C10-N11 -59°; C10-N11-O12-C13 172°; N11-O12-C13-O14 -76°; O12-C13-O14-H29 -66°, 0.7
- 3: C1-C2-C5-C6 110°; C8-C9-C10-N11 50°; C10-N11-O12-C13 -174°; N11-O12-C13-O14 71°; O12-C13-O14-H29 -73°, 0.7
- 4: C1-C2-C5-C6 2°; C8-C9-C10-N11 65°; C10-N11-O12-C13 -179°; N11-O12-C13-O14 -70°; O12-C13-O14-H29 73°, 4.1
- 5: C1-C2-C5-C6 -110°; C8-C9-C10-N11 -56°; C10-N11-O12-C13 -180°; N11-O12-C13-O14 69°; O12-C13-O14-H29 -75°, 5.5

**C=CCO[C@@H](NC)Nc1cccc(NC(F)F)c1**

- 1: C1-C2-C3-O4 0°; C2-C3-O4-C5 -169°; C3-O4-C5-N6 -66°; O4-C5-N6-C7 -56°; O4-C5-N8-C9 67°, 0.0
- 2: C1-C2-C3-O4 136°; C2-C3-O4-C5 -89°; C3-O4-C5-N6 -68°; O4-C5-N6-C7 -163°; O4-C5-N8-C9 64°, 8.3
- 3: C1-C2-C3-O4 127°; C2-C3-O4-C5 -70°; C3-O4-C5-N6 175°; O4-C5-N6-C7 -172°; O4-C5-N8-C9 -74°, 9.9
- 4: C1-C2-C3-O4 126°; C2-C3-O4-C5 -69°; C3-O4-C5-N6 171°; O4-C5-N6-C7 -59°; O4-C5-N8-C9 -74°, 10.6
- 5: C1-C2-C3-O4 -1°; C2-C3-O4-C5 177°; C3-O4-C5-N6 164°; O4-C5-N6-C7 -72°; O4-C5-N8-C9 171°, 14.2

**O=COCCOC(F)(F)F**

- 1: O1-C2-O3-C4 0°; C2-O3-C4-C5 -80°; O3-C4-C5-O6 -67°; C4-C5-O6-C7 175°; C5-O6-C7-F8 58°, 0.0
- 2: O1-C2-O3-C4 1°; C2-O3-C4-C5 180°; O3-C4-C5-O6 -69°; C4-C5-O6-C7 176°; C5-O6-C7-F8 179°, 0.8
- 3: O1-C2-O3-C4 0°; C2-O3-C4-C5 79°; O3-C4-C5-O6 61°; C4-C5-O6-C7 98°; C5-O6-C7-F8 -177°, 3.0
- 4: O1-C2-O3-C4 -1°; C2-O3-C4-C5 82°; O3-C4-C5-O6 174°; C4-C5-O6-C7 179°; C5-O6-C7-F8 -60°, 3.6
- 5: O1-C2-O3-C4 0°; C2-O3-C4-C5 180°; O3-C4-C5-O6 -180°; C4-C5-O6-C7 -180°; C5-O6-C7-F8 -180°, 3.8

**CC(=O)Nc1csnc1/C=N/[C@@H]1CC[C@@]23CCS[C@@H]2CC[C@@H]13**

- 1: C1-C2-N4-C5 -180°; C2-N4-C5-C6 0°; N8-C9-C10-N11 179°; C10-N11-C12-C13 -127°; hydrogen bond N4-H···N11 2.00 Å, 0.0
- 2: C1-C2-N4-C5 179°; C2-N4-C5-C6 1°; N8-C9-C10-N11 179°; C10-N11-C12-C13 -127°; hydrogen bond N4-H···N11 2.00 Å, 3.1
- 3: C1-C2-N4-C5 -177°; C2-N4-C5-C6 -1°; N8-C9-C10-N11 179°; C10-N11-C12-C13 -10°; hydrogen bond N4-H···N11 1.99 Å, 6.7
- 4: C1-C2-N4-C5 -179°; C2-N4-C5-C6 -1°; N8-C9-C10-N11 -180°; C10-N11-C12-C13 -123°; hydrogen bond N4-H···N11 2.00 Å, 10.8
- 5: C1-C2-N4-C5 178°; C2-N4-C5-C6 0°; N8-C9-C10-N11 180°; C10-N11-C12-C13 -126°; hydrogen bond N4-H···N11 2.00 Å, 10.8

**CC(=O)Nc1csnc1/C=N/[C@@H]1CC[C@@]23CCS[C@@H]2CC[C@H]13**

- 1: C1-C2-N4-C5 -178°; C2-N4-C5-C6 -2°; N8-C9-C10-N11 -179°; C10-N11-C12-C13 -122°; hydrogen bond N4-H···N11 2.04 Å, 0.0
- 2: C1-C2-N4-C5 -179°; C2-N4-C5-C6 0°; N8-C9-C10-N11 -179°; C10-N11-C12-C13 -123°; hydrogen bond N4-H···N11 2.06 Å, 0.4